## Calculated electron affinities of radicals (gas phase, 298.15 K, ±0.4 kcal/mol)

radical,anion,electron affinity (kcal/mol)
N#C[CH]C(F)(F)F,N#C[CH-]C(F)(F)F,62.7